Isomers (calculated, isolated molecules, 298.15 K, ±1.1 kJ/mol):

C11H16O4

isomer,relative enthalpy (kJ/mol)
C=C[C@H](C[C@H](C=C)C(=O)OC)C(=O)OC,0
C=C[C@@H](C[C@H](C=C)C(=O)OC)C(=O)OC,2

C10H12F3N3OS2

isomer,relative enthalpy (kJ/mol)
FC(F)(F)OC[C@@H]1SCNC[C@@H]1Sc1cnccn1,0
FC(F)(F)OC[C@@H]1SCNC[C@H]1Sc1cnccn1,4

C8H11NO3

isomer,relative enthalpy (kJ/mol)
C=C[C@@H]1C[C@H]([N+](=O)[O-])CCC1=O,0
C=C[C@@H]1C[C@@H]([N+](=O)[O-])CCC1=O,2

C16H16O2

isomer,relative enthalpy (kJ/mol)
C=C(CO/C=C\c1ccco1)c1ccc(C)cc1,0
C=C(CO/C=C/c1ccco1)c1ccc(C)cc1,3

C16H27ClN2OSi

isomer,relative enthalpy (kJ/mol)
CO[C@@]1([C@@H](C)[Si](C)(C)C)NC[C@H](Cc2cccnc2)[C@@H]1Cl,0
CO[C@@]1([C@@H](C)[Si](C)(C)C)NC[C@H](Cc2cccnc2)[C@H]1Cl,3
CO[C@@]1([C@H](C)[Si](C)(C)C)NC[C@@H](Cc2cccnc2)[C@@H]1Cl,4
CO[C@@]1([C@@H](C)[Si](C)(C)C)NC[C@@H](Cc2cccnc2)[C@@H]1Cl,9

C8H15NO

isomer,relative enthalpy (kJ/mol)
COC[N@@]1C[C@@H]1C1CCC1,0
COC[N@@]1C[C@H]1C1CCC1,14